Enthalpies of isomers, computed (gas phase, 298.15 K, from a machine-learned potential, ±0.01 eV)

C7H9NO2:

isomer,relative enthalpy (eV)
C#CC/C=N\C(=O)COC,0.057
C#CC/C=N/C(=O)COC,0.000

C6H13N3O3:

isomer,relative enthalpy (eV)
O=C[C@@H]1CN[C@@H](NO)[C@@H](NO)C1,0.025
O=C[C@@H]1CN[C@H](NO)[C@@H](NO)C1,0.046
O=C[C@@H]1CN[C@@H](NO)[C@H](NO)C1,0.000
O=C[C@@H]1CN[C@H](NO)[C@H](NO)C1,0.006

C13H14O:

isomer,relative enthalpy (eV)
C=C/C=C\C=C\c1ccc(OC)cc1,0.064
C=C/C=C\C=C/c1ccc(OC)cc1,0.179
C=C/C=C/C=C\c1ccc(OC)cc1,0.109
C=C/C=C/C=C/c1ccc(OC)cc1,0.000